## Calculated acidities (isolated molecules, 298.15 K, ±2 kJ/mol)

### C=C=COC(C)=O

ion formed: atom; deprotonation enthalpy (kJ/mol)
- C=C=COC([CH2-])=O: C; 1516

### C=C=CS(C)=O

- C=C=CS([CH2-])=O: C; 1554

### C=CC=C=CCCO

- C=CC=C=CCC[O-]: O; 1548

### CC#CC=C=CB(O)O

- CC#CC=C=CB([O-])O: O; 1481

### CC#CC=C=CC(=O)O

- CC#CC=C=CC(=O)[O-]: O; 1419

### CC#CC=C=CC(C)=O

- [CH2-]C(=O)C=C=CC#CC: C; 1521